# Enthalpies of isomers, computed (gas phase, 298.15 K, from a machine-learned potential, ±0.3 kcal/mol)

## C14H22F4N2O

isomer: ΔH relative to the lowest isomer listed (kcal/mol)
- FC(F)(F)O[C@]1(F)CC[C@H]2NCN[C@@H]3CCCC[C@H]3[C@H]2C1: 0.0
- FC(F)(F)O[C@]1(F)CC[C@H]2NCN[C@@H]3CCCC[C@@H]3[C@@H]2C1: 0.5
- FC(F)(F)O[C@]1(F)CC[C@H]2NCN[C@H]3CCCC[C@H]3[C@H]2C1: 5.4
- FC(F)(F)O[C@]1(F)CC[C@H]2NCN[C@@H]3CCCC[C@@H]3[C@H]2C1: 7.3

## C11H11FO2

- O=C(O)C/C=C/c1cccc(CF)c1: 0.0
- O=C(O)C/C=C\c1cccc(CF)c1: 1.5

## C10H15NO2

- C=C/C=C(\C(=O)CC(C)=O)N(C)C: 0.0
- C=C/C=C(/C(=O)CC(C)=O)N(C)C: 0.6

## C6H8N2O

- N#CC[C@H]1C[C@@H]1C(N)=O: 0.0
- CC(=O)N[C@H]1C[C@H]1C#N: 7.8